Geometry and vibrations (calculated, isolated molecules, Å, at the energy minimum):

**FC(F)(F)[C@H]1NCC[C@@H]2CCCCC[C@@H]2CS1, C12H20F3NS**

37
FC(F)(F)[C@H]1NCC[C@@H]2CCCCC[C@@H]2CS1 C12H20F3NS
C -0.1441 -0.2625 1.0865
C 0.4415 -0.3883 -0.3302
F 0.6481 4.9131 -0.8258
F -0.8302 4.5528 -2.3494
C -0.4708 2.8242 -0.7980
H 0.7582 0.6279 -3.0053
C -0.0678 1.0224 -2.4120
H 1.7458 -1.6545 -1.4484
H -0.8107 -3.2442 2.7430
C -0.9429 1.0231 1.3209
H -1.8952 1.0265 0.7881
H -1.1885 1.0866 2.3819
H -1.7763 -1.1415 2.1932
C 0.8845 -3.2725 1.4424
H -1.4760 -1.9307 0.6625
C -0.5630 -0.0533 -1.4484
C 1.0697 -1.7634 -0.5970
H 2.3242 -1.6669 1.1754
H 0.3616 -3.9709 0.7819
H 1.4865 -3.8837 2.1182
F -1.4507 4.9321 -0.3269
H -0.8802 1.2778 -3.1055
S -0.0809 2.5799 0.9764
C -0.5273 4.3213 -1.0611
H -0.7857 -0.9423 -2.0415
H 0.7097 -0.1974 1.7672
N 0.4480 2.1887 -1.7055
C 1.8080 -2.4186 0.5723
H 0.3667 -1.9992 3.0948
H 0.8689 2.8478 -2.3422
H -1.4959 2.4715 -0.9407
H 0.2890 -2.4568 -0.9249
H -1.5227 0.2566 -1.0323
C -0.1448 -2.5150 2.2766
H 1.2372 0.3579 -0.3835
C -0.9786 -1.4766 1.5252
H 2.5851 -3.0718 0.1720

Frequencies (harmonic, cm-1): 46, 51, 73, 92, 113, 133, 179, 195, 227, 252, 271, 274, 319, 322, 348, 366, 378, 394, 422, 432, 460, 506, 528, 542, 561, 579, 628, 712, 723, 750, 800, 811, 823, 848, 866, 884, 891, 914, 951, 974, 986, 1000, 1038, 1053, 1083, 1085, 1099, 1111, 1131, 1146, 1156, 1173, 1194, 1205, 1223, 1230, 1240, 1255, 1268, 1274, 1282, 1295, 1304, 1316, 1336, 1344, 1353, 1367, 1376, 1380, 1389, 1394, 1399, 1404, 1413, 1421, 1464, 1488, 1492, 1494, 1503, 1508, 1511, 1516, 1523, 2969, 3009, 3014, 3015, 3016, 3022, 3030, 3037, 3044, 3045, 3050, 3056, 3061, 3063, 3066, 3070, 3074, 3085, 3095, 3576
Zero-point energy: 199.1 kcal/mol
Entropy at 298.15 K (vibrations below 60 cm^-1 counted as 60): 529.4 J/(mol K)
Rotational constants (GHz): 0.972, 0.219, 0.199

**FC(F)(F)CC1CCC1, C6H9F3**

18
FC(F)(F)CC1CCC1 C6H9F3
F 1.9539 1.8984 1.0802
F 0.7461 2.4665 -0.6104
C -0.6879 -1.5246 0.3581
H -0.2371 0.8313 2.0306
F 0.2926 3.2446 1.3464
C -0.2152 0.9815 0.9508
H 1.2383 -0.5431 0.5338
H -0.7705 0.1988 -1.6440
H -1.2151 1.2774 0.6314
H 0.9459 -0.1581 -1.9063
C -0.3148 -1.8711 -1.0997
C 0.2209 -0.2819 0.2400
C 0.6956 2.1479 0.6904
H -0.4660 -2.2483 1.1392
H 0.5603 -2.5175 -1.1368
C 0.0778 -0.3910 -1.2955
H -1.0901 -2.2837 -1.7399
H -1.7348 -1.2271 0.4318

Frequencies (harmonic, cm-1): 49, 91, 124, 185, 288, 324, 371, 431, 541, 545, 638, 668, 776, 801, 855, 886, 919, 939, 969, 990, 1041, 1085, 1142, 1178, 1196, 1214, 1256, 1260, 1267, 1278, 1292, 1297, 1320, 1377, 1426, 1481, 1485, 1493, 1520, 3053, 3059, 3061, 3072, 3072, 3114, 3118, 3126, 3138
Zero-point energy: 91.2 kcal/mol
Entropy at 298.15 K (vibrations below 60 cm^-1 counted as 60): 383.4 J/(mol K)
Rotational constants (GHz): 3.610, 0.904, 0.856

**FC(F)(F)CCSc1nnsn1, C4H4F3N3S2**

16
FC(F)(F)CCSc1nnsn1 C4H4F3N3S2
C -1.0558 -0.6797 -0.0126
F -2.4322 1.0684 0.7661
N 3.4947 -0.1558 -0.1300
S 1.2467 -0.4221 -1.5387
C 2.1484 0.1354 -0.1605
C -0.3978 0.1691 -1.0897
H -0.3210 1.2089 -0.7811
H -0.9650 0.1240 -2.0180
H -1.1393 -1.7163 -0.3332
H -0.4801 -0.6434 0.9097
F -3.0254 -0.9498 1.2357
C -2.4421 -0.1885 0.3055
N 1.6525 0.8224 0.8482
N 4.0469 0.3261 0.9319
F -3.2354 -0.2034 -0.7756
S 2.9050 1.1049 1.8423

Frequencies (harmonic, cm-1): 30, 43, 52, 117, 150, 192, 212, 244, 363, 382, 392, 462, 538, 544, 558, 631, 651, 717, 754, 783, 813, 860, 861, 976, 993, 1072, 1124, 1170, 1186, 1261, 1275, 1282, 1312, 1346, 1411, 1432, 1470, 1487, 3078, 3088, 3134, 3152
Zero-point energy: 59.5 kcal/mol
Entropy at 298.15 K (vibrations below 60 cm^-1 counted as 60): 449.6 J/(mol K)
Rotational constants (GHz): 1.449, 0.349, 0.301